# Isomers of C14H21N4PS, computed (isolated molecules, 298.15 K, machine-learned potential, ±0.3 kcal/mol)

isomer	ΔH relative to the lowest isomer listed (kcal/mol)
CC(C)[C@H]1c2n[nH]cc2S[C@@H]2C[C@H]([P@](C)CC#N)N[C@H]21	3.7
CC(C)[C@H]1c2n[nH]cc2S[C@H]2C[C@H]([P@@](C)CC#N)N[C@@H]21	1.3
CC(C)[C@H]1c2n[nH]cc2S[C@H]2C[C@H]([P@](C)CC#N)N[C@H]21	1.1
CC(C)[C@H]1c2n[nH]cc2S[C@H]2C[C@@H]([P@](C)CC#N)N[C@H]21	0.0